Calculated geometry (isolated molecules, Å, at the energy minimum)

20
C6H10O4
O -1.60 0.92 1.43
H 0.89 2.05 -0.18
O 0.52 1.18 -2.54
C 0.02 0.58 -1.45
C 0.62 0.32 -3.68
H -0.42 0.02 3.32
H -0.81 2.32 -0.56
H -0.35 -0.08 -3.94
C 0.22 -0.57 2.68
H -0.61 -2.47 3.20
C -0.07 1.57 -0.30
H 1.02 0.94 -4.48
O -0.31 -0.57 -1.40
H 1.18 -0.73 3.16
H -1.39 -1.71 1.81
H 1.30 -0.51 -3.47
O 0.53 0.21 1.50
C -0.49 0.87 0.96
H 0.21 -2.45 1.63
C -0.43 -1.88 2.30

Structure: CCOC(=O)CC(=O)OC